# Bond strengths, calculated (gas phase, 298.15 K, ±0.5 kcal/mol)

## O=C(CC1CC1)NCBr

bond: radicals formed; bond dissociation enthalpy (kcal/mol)
N-H: O=C(CC1CC1)[N]CBr + [H]; 110.0
C-H: O=C(CC1[CH]C1)NCBr + [H]; 109.2
C-H: O=C(C[C]1CC1)NCBr + [H]; 106.3
C-N: O=[C]CC1CC1 + [NH]CBr; 97.3
C-H: O=C(CC1CC1)N[CH]Br + [H]; 97.2
C-N: [NH]C(=O)CC1CC1 + [CH2]Br; 96.9
C-C: [CH2]C(=O)NCBr + [CH]1CC1; 95.7
C-H: O=C([CH]C1CC1)NCBr + [H]; 92.7
C-C: O=[C]NCBr + [CH2]C1CC1; 87.3
C-Br: [CH2]NC(=O)CC1CC1 + [Br]; 64.7

## O=C(CC1CC1)NCC1CC1

C-H: O=C(CC1[CH]C1)NCC1CC1 + [H]; 108.9
C-H: O=C(CC1CC1)NCC1[CH]C1 + [H]; 108.8
N-H: O=C(CC1CC1)[N]CC1CC1 + [H]; 108.0
C-H: O=C(CC1CC1)NC[C]1CC1 + [H]; 106.5
C-H: O=C(C[C]1CC1)NCC1CC1 + [H]; 106.1
C-N: O=[C]CC1CC1 + [NH]CC1CC1; 97.1
C-C: [CH2]C(=O)NCC1CC1 + [CH]1CC1; 95.6
C-N: [NH]C(=O)CC1CC1 + [CH2]C1CC1; 94.0
C-C: [CH2]NC(=O)CC1CC1 + [CH]1CC1; 92.3
C-H: O=C(CC1CC1)N[CH]C1CC1 + [H]; 92.2
C-H: O=C([CH]C1CC1)NCC1CC1 + [H]; 91.6
C-C: O=[C]NCC1CC1 + [CH2]C1CC1; 85.0

## O=C(CC1CC1)NCCO

C-H: O=C(CC1[CH]C1)NCCO + [H]; 109.1
N-H: O=C(CC1CC1)[N]CCO + [H]; 108.2
O-H: [O]CCNC(=O)CC1CC1 + [H]; 107.2
C-H: O=C(C[C]1CC1)NCCO + [H]; 106.2
C-N: [NH]C(=O)CC1CC1 + [CH2]CO; 99.1
C-N: O=[C]CC1CC1 + [NH]CCO; 97.7
C-O: [CH2]CNC(=O)CC1CC1 + [OH]; 97.0
C-C: [CH2]C(=O)NCCO + [CH]1CC1; 95.9
C-H: O=C(CC1CC1)N[CH]CO + [H]; 95.2
C-H: O=C([CH]C1CC1)NCCO + [H]; 93.5
C-H: O=C(CC1CC1)NC[CH]O + [H]; 92.4
C-C: O=[C]NCCO + [CH2]C1CC1; 86.6
C-C: [CH2]NC(=O)CC1CC1 + [CH2]O; 82.5

## O=C(CC1CC1)NCCc1ccccc1

C-H: O=C(CC1CC1)NCCc1c[c]ccc1 + [H]; 112.5
C-H: O=C(CC1CC1)NCCc1[c]cccc1 + [H]; 112.3
C-H: O=C(CC1CC1)NCCc1cc[c]cc1 + [H]; 112.2
N-H: O=C(CC1CC1)[N]CCc1ccccc1 + [H]; 108.8
C-H: O=C(CC1[CH]C1)NCCc1ccccc1 + [H]; 108.6
C-H: O=C(C[C]1CC1)NCCc1ccccc1 + [H]; 105.5
C-C: [CH2]CNC(=O)CC1CC1 + [c]1ccccc1; 104.7
C-N: [NH]C(=O)CC1CC1 + [CH2]Cc1ccccc1; 98.5
C-N: O=[C]CC1CC1 + [NH]CCc1ccccc1; 98.4
C-C: [CH2]C(=O)NCCc1ccccc1 + [CH]1CC1; 95.6
C-H: O=C(CC1CC1)N[CH]Cc1ccccc1 + [H]; 92.4
C-H: O=C([CH]C1CC1)NCCc1ccccc1 + [H]; 91.3
C-H: O=C(CC1CC1)NC[CH]c1ccccc1 + [H]; 90.4
C-C: O=[C]NCCc1ccccc1 + [CH2]C1CC1; 85.7
C-C: [CH2]NC(=O)CC1CC1 + [CH2]c1ccccc1; 72.5

## O=C(CC1CC1)NCCl

N-H: O=C(CC1CC1)[N]CCl + [H]; 110.9
C-H: O=C(CC1[CH]C1)NCCl + [H]; 109.1
C-H: O=C(C[C]1CC1)NCCl + [H]; 106.3
C-C: [CH2]C(=O)NCCl + [CH]1CC1; 97.4
C-N: O=[C]CC1CC1 + [NH]CCl; 96.9
C-N: [NH]C(=O)CC1CC1 + [CH2]Cl; 95.6
C-H: O=C(CC1CC1)N[CH]Cl + [H]; 94.8
C-H: O=C([CH]C1CC1)NCCl + [H]; 91.1
C-C: O=[C]NCCl + [CH2]C1CC1; 87.0
C-Cl: [CH2]NC(=O)CC1CC1 + [Cl]; 78.4

## O=C(CC1CO1)NCB(O)O

B-O: O=C(CC1CO1)NC[B]O + [OH]; 150.2
O-H: [O]B(O)CNC(=O)CC1CO1 + [H]; 112.1
C-H: O=C(CC1[CH]O1)NCB(O)O + [H]; 105.3
N-H: O=C(CC1CO1)[N]CB(O)O + [H]; 104.7
C-H: O=C(C[C]1CO1)NCB(O)O + [H]; 104.3
C-N: O=[C]CC1CO1 + [NH]CB(O)O; 98.2
C-B: [CH2]NC(=O)CC1CO1 + O[B]O; 97.1
C-N: [NH]C(=O)CC1CO1 + [CH2]B(O)O; 94.1
C-H: O=C([CH]C1CO1)NCB(O)O + [H]; 92.3
C-C: [CH2]C(=O)NCB(O)O + [CH]1CO1; 91.7
C-C: O=[C]NCB(O)O + [CH2]C1CO1; 86.7
C-H: O=C(CC1CO1)N[CH]B(O)O + [H]; 86.6